Conformers, calculated (isolated molecules, atoms numbered as in the SMILES, hydrogens last, machine-learned potential, ±0.4 kJ/mol)

CO/C=C/c1ccc([N+](=O)[O-])cc1:

conformer: shape | relative energy (kJ/mol)
1: C1-O2-C3-C4 -1°; C3-C4-C5-C6 -18°; C7-C8-N9-O10 180° | 0.0
2: C1-O2-C3-C4 165°; C3-C4-C5-C6 -20°; C7-C8-N9-O10 0° | 8.0

CO/C=C\c1ccc([N+](=O)[O-])cc1:

1: C1-O2-C3-C4 -177°; C3-C4-C5-C6 180°; C7-C8-N9-O10 -1° | 0.0
2: C1-O2-C3-C4 0°; C3-C4-C5-C6 92°; C7-C8-N9-O10 -1° | 23.0